Electron affinities of radicals (calculated, gas phase, 298.15 K, machine-learned potential, ±0.02 eV):

{"radical": "CN(C)COC(=O)[C](O)C#N", "anion": "CN(C)COC(=O)[C-](O)C#N", "electron_affinity_ev": 2.242}
{"radical": "CN(C)COC(=O)C([O])C#N", "anion": "CN(C)COC(=O)C([O-])C#N", "electron_affinity_ev": 3.384}
{"radical": "CN(C)COC(=O)[C](O)C(=O)O", "anion": "CN(C)COC(=O)[C-](O)C(=O)O", "electron_affinity_ev": 2.418}
{"radical": "CN(C)COC(=O)C(O)C([O])=O", "anion": "CN(C)COC(=O)C(O)C(=O)[O-]", "electron_affinity_ev": 4.289}
{"radical": "CN(C)COC(=O)[C](O)C(C)(C)C", "anion": "CN(C)COC(=O)[C-](O)C(C)(C)C", "electron_affinity_ev": 1.277}
{"radical": "CN(C)COC(=O)C([O])C(C)(C)C", "anion": "CN(C)COC(=O)C([O-])C(C)(C)C", "electron_affinity_ev": 2.485}